# Electron affinities of radicals, computed (gas phase, 298.15 K, ±0.03 eV)

{"radical": "O=C[CH]NC(=O)CCc1ccccc1", "anion": "O=C[CH-]NC(=O)CCc1ccccc1", "electron_affinity_ev": 1.940}
{"radical": "O=CC[N]C(=O)CCc1ccccc1", "anion": "O=CC[N-]C(=O)CCc1ccccc1", "electron_affinity_ev": 3.316}
{"radical": "O=CCNC(=O)[CH]Cc1ccccc1", "anion": "O=CCNC(=O)[CH-]Cc1ccccc1", "electron_affinity_ev": 1.966}
{"radical": "O=C([N]CC(F)(F)F)c1cccc(Cl)c1", "anion": "O=C([N-]CC(F)(F)F)c1cccc(Cl)c1", "electron_affinity_ev": 3.654}